**Bond dissociation enthalpies (computed, gas phase, 298.15 K, ±2 kJ/mol)**

CSCOC(=O)CO:

bond	radicals formed	bond dissociation enthalpy (kJ/mol)
O-H	CSCOC(=O)C[O] + hydrogen atom ([H])	458.3
C-O	CSC[O] + O=[C]CO	412.2
C-H	[CH2]SCOC(=O)CO + hydrogen atom ([H])	397.2
C-H	CS[CH]OC(=O)CO + hydrogen atom ([H])	397.1
C-O	[CH2]C(=O)OCSC + hydroxyl radical ([OH])	379.8
C-C	CSCO[C]=O + [CH2]O	378.9
C-H	CSCOC(=O)[CH]O + hydrogen atom ([H])	353.9
C-O	[CH2]SC + [O]C(=O)CO	351.3
C-S	methyl radical ([CH3]) + O=C(CO)OC[S]	308.8
C-S	C[S] + [CH2]OC(=O)CO	302.9

CSCOC(=O)COP(=O)(O)O:

bond	radicals formed	bond dissociation enthalpy (kJ/mol)
O-P	CSCOC(=O)CO[P](=O)O + hydroxyl radical ([OH])	531.9
O-P	CSCOC(=O)C[O] + O=[P](O)O	496.3
O-H	CSCOC(=O)COP([O])(=O)O + hydrogen atom ([H])	495.1
C-O	CSC[O] + O=[C]COP(=O)(O)O	421.8
C-H	[CH2]SCOC(=O)COP(=O)(O)O + hydrogen atom ([H])	402.6
C-H	CS[CH]OC(=O)COP(=O)(O)O + hydrogen atom ([H])	402.3
C-C	CSCO[C]=O + [CH2]OP(=O)(O)O	400.7
C-H	CSCOC(=O)[CH]OP(=O)(O)O + hydrogen atom ([H])	387.7
C-O	[CH2]C(=O)OCSC + [O]P(=O)(O)O	381.7
C-O	[CH2]SC + [O]C(=O)COP(=O)(O)O	363.5
C-S	methyl radical ([CH3]) + O=C(COP(=O)(O)O)OC[S]	316.0
C-S	C[S] + [CH2]OC(=O)COP(=O)(O)O	308.7

CSCOC(=O)CSC:

bond	radicals formed	bond dissociation enthalpy (kJ/mol)
C-O	CSC[O] + CSC[C]=O	408.9
C-H	CS[CH]OC(=O)CSC + hydrogen atom ([H])	399.8
C-H	[CH2]SCOC(=O)CSC + hydrogen atom ([H])	399.8
C-H	[CH2]SCC(=O)OCSC + hydrogen atom ([H])	398.0
C-H	CS[CH]C(=O)OCSC + hydrogen atom ([H])	366.6
C-C	CSCO[C]=O + [CH2]SC	359.2
C-O	[CH2]SC + CSCC([O])=O	332.2
C-S	CSCOC(=O)C[S] + methyl radical ([CH3])	318.1
C-S	methyl radical ([CH3]) + CSCC(=O)OC[S]	312.5
C-S	C[S] + [CH2]OC(=O)CSC	306.6
C-S	[CH2]C(=O)OCSC + C[S]	291.0

CSCOC(=O)C[N+](=O)[O-]:

bond	radicals formed	bond dissociation enthalpy (kJ/mol)
C-H	CSCOC(=O)[CH][N+](=O)[O-] + hydrogen atom ([H])	415.9
C-O	CSC[O] + O=[C]C[N+](=O)[O-]	407.9
C-H	[CH2]SCOC(=O)C[N+](=O)[O-] + hydrogen atom ([H])	398.5
C-H	CS[CH]OC(=O)C[N+](=O)[O-] + hydrogen atom ([H])	396.4
C-C	CSCO[C]=O + [CH2][N+](=O)[O-]	368.3
C-O	[CH2]SC + [O]C(=O)C[N+](=O)[O-]	353.9
C-S	methyl radical ([CH3]) + O=C(C[N+](=O)[O-])OC[S]	310.8
C-S	C[S] + [CH2]OC(=O)C[N+](=O)[O-]	305.7
C-N	[CH2]C(=O)OCSC + O=[N+][O-]	217.2

CSCOC(=O)Cc1ccccc1:

bond	radicals formed	bond dissociation enthalpy (kJ/mol)
C-H	CSCOC(=O)Cc1cc[c]cc1 + hydrogen atom ([H])	472.6
C-H	CSCOC(=O)Cc1[c]cccc1 + hydrogen atom ([H])	472.1
C-H	CSCOC(=O)Cc1c[c]ccc1 + hydrogen atom ([H])	471.2
C-C	[CH2]C(=O)OCSC + phenyl radical ([c]1ccccc1)	416.5
C-O	CSC[O] + O=[C]Cc1ccccc1	411.0
C-H	[CH2]SCOC(=O)Cc1ccccc1 + hydrogen atom ([H])	399.6
C-H	CS[CH]OC(=O)Cc1ccccc1 + hydrogen atom ([H])	399.5
C-H	CSCOC(=O)[CH]c1ccccc1 + hydrogen atom ([H])	359.6
C-O	[CH2]SC + [O]C(=O)Cc1ccccc1	343.2
C-C	CSCO[C]=O + benzyl radical ([CH2]c1ccccc1)	341.6
C-S	methyl radical ([CH3]) + O=C(Cc1ccccc1)OC[S]	312.9
C-S	C[S] + [CH2]OC(=O)Cc1ccccc1	306.9

C[Si](C)(C)CC(=O)OCB(O)O:

bond	radicals formed	bond dissociation enthalpy (kJ/mol)
B-O	C[Si](C)(C)CC(=O)OC[B]O + hydroxyl radical ([OH])	628.5
O-H	C[Si](C)(C)CC(=O)OCB([O])O + hydrogen atom ([H])	482.7
C-B	[CH2]OC(=O)C[Si](C)(C)C + O[B]O	430.3
C-H	[CH2][Si](C)(C)CC(=O)OCB(O)O + hydrogen atom ([H])	425.0
C-H	C[Si](C)(C)[CH]C(=O)OCB(O)O + hydrogen atom ([H])	407.9
C-O	C[Si](C)(C)C[C]=O + [O]CB(O)O	407.8
C-C	[CH2][Si](C)(C)C + O=[C]OCB(O)O	402.3
C-Si	methyl radical ([CH3]) + C[Si](C)CC(=O)OCB(O)O	389.4
C-H	C[Si](C)(C)CC(=O)O[CH]B(O)O + hydrogen atom ([H])	384.1
C-Si	C[Si](C)C + [CH2]C(=O)OCB(O)O	380.0
C-O	C[Si](C)(C)CC([O])=O + [CH2]B(O)O	349.3